Computed reaction enthalpies from bond strengths (isolated molecules, 298.15 K, bond dissociation enthalpies in kcal/mol, machine-learned potential, ±0.6 kcal/mol):

CC(=O)Nc1cc(C(=O)O)ccn1 + O -> OO + CC(=O)Nc1cc(C=O)ccn1; broken O-C in CC(=O)Nc1cc(C(=O)O)ccn1 110.1, O-H in O 118.6; formed O-O in OO 50.1, C-H in CC(=O)Nc1cc(C=O)ccn1 91.9; ΔH 228.7 - 142.0 = 86.7 kcal/mol